Calculated reaction energies (gas phase, 298.15 K, ±1.8 to 5 kJ/mol)

reaction,reaction enthalpy (kJ/mol),ΔG (kJ/mol)
CC=S + CCCC(C)=O → CC(=O)CCC(C)=S + methane (C),-41.0,-31.3
CC(=S)CCC(=O)CCl + hydrogen chloride (Cl) → CC(=O)CCC(C)=S + chlorine (ClCl),105.9,102.9
CP(C)c1nnnc(Cl)c1OC(=O)c1cnncn1 + hydrogen bromide (Br) → CP(C)c1nnnc(Br)c1OC(=O)c1cnncn1 + hydrogen chloride (Cl),-4.0,-3.4
CP(C)c1nnnc(Br)c1OC(=O)c1ncnnc1[N+](=O)[O-] + water (O) → CP(C)c1nnnc(Br)c1OC(=O)c1cnncn1 + nitric acid (O[N+](=O)[O-]),72.5,64.8
COCc1ccc(C(C)CO)[nH]1 → C=C(C)c1ccc(COC)[nH]1 + water (O),18.6,-28.9
C=C(CCl)c1ccc(COC)[nH]1 + hydrogen chloride (Cl) → C=C(C)c1ccc(COC)[nH]1 + chlorine (ClCl),111.7,107.8
CC=CC=C[N+](=O)[O-] + carbon dioxide (O=C=O) → O=C(O)CC=CC=C[N+](=O)[O-],36.7,81.2
O=C(O)CC(Br)C(Br)C=C[N+](=O)[O-] → O=C(O)CC=CC=C[N+](=O)[O-] + bromine (BrBr),92.7,42.6
N=C(O)CCCO → C=CCC(=N)O + water (O),37.0,-12.8
C=CCC(N)O → C=CCC(=N)O + hydrogen ([H][H]),55.2,18.3
NN=Cc1ccc(Cl)c(Cl)c1 + hydrogen chloride (Cl) → NN=Cc1ccc(Cl)cc1 + chlorine (ClCl),113.9,111.6
NNCc1ccc(Cl)cc1 → NN=Cc1ccc(Cl)cc1 + hydrogen ([H][H]),52.6,16.2
N#Cc1cc([N+](=O)[O-])ncc1O + water (O) → N#Cc1ccncc1O + nitric acid (O[N+](=O)[O-]),111.7,106.1
N#Cc1cc(Cl)ncc1O + hydrogen chloride (Cl) → N#Cc1ccncc1O + chlorine (ClCl),120.3,118.5
NC(=O)CC(=O)CCC=O → N#CCC(=O)CCC=O + water (O),84.1,35.5
N#CCC(=O)CCCO → N#CCC(=O)CCC=O + hydrogen ([H][H]),67.7,30.8